Calculated bond lengths and angles (gas phase, atoms numbered as in the SMILES, hydrogens last):

**C#C[C@H](C)CN**

bond: length (Å)
- C1#C2: 1.206
- C2-C3: 1.464
- C3-C4: 1.528
- C3-C5: 1.538
- C5-N6: 1.452

angle: value (degrees)
- C1-C2-C3: 178.0
- C2-C3-C4: 111.1
- C2-C3-C5: 110.1
- C4-C3-C5: 110.9
- C3-C5-N6: 116.1

**C/C=C(/C1CC1)[C@H]1CO1**

bond: length (Å)
- C1-C2: 1.496
- C2=C3: 1.337
- C3-C4: 1.486
- C4-C5: 1.497
- C5-C6: 1.504
- C3-C7: 1.491
- C7-C8: 1.462
- C8-O9: 1.428
- C6-C4: 1.511
- O9-C7: 1.435

angle: value (degrees)
- C1-C2-C3: 126.4
- C2-C3-C4: 123.8
- C2-C3-C7: 122.8
- C4-C3-C7: 113.4
- C3-C4-C5: 122.3
- C3-C4-C6: 119.0
- C5-C4-C6: 60.0
- C4-C5-C6: 60.4
- C5-C6-C4: 59.5
- C3-C7-C8: 122.5
- C3-C7-O9: 115.3
- C8-C7-O9: 59.0
- C7-C8-O9: 59.6
- C8-O9-C7: 61.4

**C/C=C(\C1CC1)[C@H]1CO1**

bond: length (Å)
- C1-C2: 1.495
- C2=C3: 1.337
- C3-C4: 1.491
- C4-C5: 1.503
- C5-C6: 1.501
- C3-C7: 1.488
- C7-C8: 1.467
- C8-O9: 1.429
- C6-C4: 1.508
- O9-C7: 1.423

angle: value (degrees)
- C1-C2-C3: 126.2
- C2-C3-C4: 125.0
- C2-C3-C7: 120.6
- C4-C3-C7: 114.5
- C3-C4-C5: 120.9
- C3-C4-C6: 119.2
- C5-C4-C6: 59.8
- C4-C5-C6: 60.3
- C5-C6-C4: 59.9
- C3-C7-C8: 122.0
- C3-C7-O9: 117.9
- C8-C7-O9: 59.2
- C7-C8-O9: 58.8
- C8-O9-C7: 61.9

**CC(C)(C)[C@H]1CCC[C@H](Cl)C1**

bond: length (Å)
- C1-C2: 1.530
- C2-C3: 1.529
- C2-C4: 1.531
- C2-C5: 1.550
- C5-C6: 1.532
- C6-C7: 1.526
- C7-C8: 1.522
- C8-C9: 1.518
- C9-Cl10: 1.808
- C9-C11: 1.521
- C11-C5: 1.531

angle: value (degrees)
- C1-C2-C3: 108.7
- C1-C2-C4: 107.6
- C1-C2-C5: 109.5
- C3-C2-C4: 108.8
- C3-C2-C5: 112.5
- C4-C2-C5: 109.7
- C2-C5-C6: 114.1
- C2-C5-C11: 113.1
- C6-C5-C11: 109.0
- C5-C6-C7: 111.6
- C6-C7-C8: 111.2
- C7-C8-C9: 111.7
- C8-C9-Cl10: 109.8
- C8-C9-C11: 112.1